Conformers (computed, gas phase, atoms numbered as in the SMILES, hydrogens last, ±0.1 kcal/mol):

CC(C)(C)/C(COc1ccccc1)=N/O

conformer	shape	energy above the lowest (kcal/mol)
1	C1-C2-C5-C6 -158°; C2-C5-C6-O7 -49°; C5-C6-O7-C8 -77°; C6-O7-C8-C9 2°; C5-N14-O15-H32 -180°	0.00
2	C1-C2-C5-C6 -68°; C2-C5-C6-O7 -94°; C5-C6-O7-C8 177°; C6-O7-C8-C9 -176°; C5-N14-O15-H32 -180°	1.41
3	C1-C2-C5-C6 -79°; C2-C5-C6-O7 38°; C5-C6-O7-C8 -174°; C6-O7-C8-C9 177°; C5-N14-O15-H32 177°	1.43

CC(C)(C)/C(COc1ccccc1)=N\O

conformer	shape	energy above the lowest (kcal/mol)
1	C1-C2-C5-C6 -11°; C2-C5-C6-O7 -60°; C5-C6-O7-C8 -75°; C6-O7-C8-C9 177°; C5-N14-O15-H32 179°	0.00
2	C1-C2-C5-C6 -8°; C2-C5-C6-O7 -60°; C5-C6-O7-C8 -76°; C6-O7-C8-C9 -2°; C5-N14-O15-H32 179°	0.03
3	C1-C2-C5-C6 -111°; C2-C5-C6-O7 68°; C5-C6-O7-C8 -173°; C6-O7-C8-C9 -7°; C5-N14-O15-H32 -179°	0.22

C[Si](C)(C)/C=C/C=C/C=C/C1CC1

conformer	shape	energy above the lowest (kcal/mol)
1	C1-Si2-C5-C6 -121°; C5-C6-C7-C8 180°; C7-C8-C9-C10 -180°; C9-C10-C11-C12 16°	0.00
2	C1-Si2-C5-C6 121°; C5-C6-C7-C8 180°; C7-C8-C9-C10 29°; C9-C10-C11-C12 18°	3.03
3	C1-Si2-C5-C6 0°; C5-C6-C7-C8 3°; C7-C8-C9-C10 180°; C9-C10-C11-C12 -20°	3.25
4	C1-Si2-C5-C6 -120°; C5-C6-C7-C8 -179°; C7-C8-C9-C10 -27°; C9-C10-C11-C12 -151°	5.27

C[Si](C)(C)/C=C/C=C/C=C\C1CC1

conformer	shape	energy above the lowest (kcal/mol)
1	C1-Si2-C5-C6 1°; C5-C6-C7-C8 -179°; C7-C8-C9-C10 -179°; C9-C10-C11-C12 -57°	0.00
2	C1-Si2-C5-C6 0°; C5-C6-C7-C8 -180°; C7-C8-C9-C10 -179°; C9-C10-C11-C12 -37°	1.24
3	C1-Si2-C5-C6 61°; C5-C6-C7-C8 179°; C7-C8-C9-C10 178°; C9-C10-C11-C12 73°	1.26
4	C1-Si2-C5-C6 -119°; C5-C6-C7-C8 -22°; C7-C8-C9-C10 180°; C9-C10-C11-C12 54°	3.05
5	C1-Si2-C5-C6 -122°; C5-C6-C7-C8 23°; C7-C8-C9-C10 -180°; C9-C10-C11-C12 -36°	4.25

C[Si](C)(C)/C=C/C=C\C=C/C1CC1

conformer	shape	energy above the lowest (kcal/mol)
1	C1-Si2-C5-C6 -114°; C5-C6-C7-C8 -174°; C7-C8-C9-C10 51°; C9-C10-C11-C12 152°	0.00
2	C1-Si2-C5-C6 -122°; C5-C6-C7-C8 179°; C7-C8-C9-C10 -178°; C9-C10-C11-C12 -134°	0.54
3	C1-Si2-C5-C6 -117°; C5-C6-C7-C8 -179°; C7-C8-C9-C10 179°; C9-C10-C11-C12 77°	0.60
4	C1-Si2-C5-C6 -172°; C5-C6-C7-C8 178°; C7-C8-C9-C10 -179°; C9-C10-C11-C12 -37°	3.03

C[Si](C)(C)/C=C/C=C\C=C\C1CC1

conformer	shape	energy above the lowest (kcal/mol)
1	C1-Si2-C5-C6 124°; C5-C6-C7-C8 -179°; C7-C8-C9-C10 -179°; C9-C10-C11-C12 -17°	0.00
2	C1-Si2-C5-C6 173°; C5-C6-C7-C8 -179°; C7-C8-C9-C10 -180°; C9-C10-C11-C12 -87°	1.13
3	C1-Si2-C5-C6 -67°; C5-C6-C7-C8 -178°; C7-C8-C9-C10 179°; C9-C10-C11-C12 -36°	1.42